Calculated positions (Å), relaxed molecules. Atoms in the order of the SMILES, hydrogens last

CS[C@H]1C[C@@H]1S

Bonds of each atom but hydrogen, with their lengths:
C1: S2 1.801, H7 1.088, H8 1.088, H9 1.088
S2: C1 1.801, C3 1.769
C3: S2 1.769, C4 1.501, C5 1.507, H10 1.082
C4: C3 1.501, C5 1.505, H11 1.079, H12 1.079
C5: C3 1.507, C4 1.505, S6 1.777, H13 1.080
S6: C5 1.777, H14 1.338

14
CS[C@H]1C[C@@H]1S
C 2.097 0.287 -0.854
S 0.510 0.894 -1.451
C -0.449 0.659 0.017
C -1.894 0.292 -0.156
C -0.920 -0.730 0.365
S -1.106 -1.199 2.069
H 2.457 0.896 -0.028
H 2.801 0.358 -1.680
H 2.014 -0.752 -0.542
H -0.209 1.304 0.852
H -2.260 0.153 -1.162
H -2.595 0.716 0.546
H -0.641 -1.517 -0.320
H 0.194 -1.360 2.344

CC/C=C\C=N\Br

Bonds of each atom but hydrogen, with their lengths:
C1: C2 1.528, H8 1.090, H9 1.089, H10 1.088
C2: C1 1.528, C3 1.496, H11 1.089, H12 1.092
C3: C2 1.496, C4 1.342, H13 1.085
C4: C3 1.342, C5 1.454, H14 1.081
C5: C4 1.454, N6 1.282, H15 1.088
N6: C5 1.282, Br7 1.888
Br7: N6 1.888

15
CC/C=C\C=N\Br
C 1.049 -1.885 -0.456
C 0.791 -0.795 0.584
C -0.669 -0.491 0.702
C -1.306 0.634 0.341
C -0.658 1.802 -0.233
N -1.399 2.797 -0.556
Br -0.423 4.234 -1.296
H 0.482 -2.786 -0.224
H 0.748 -1.547 -1.447
H 2.104 -2.148 -0.488
H 1.364 0.097 0.334
H 1.152 -1.137 1.556
H -1.278 -1.295 1.101
H -2.377 0.713 0.462
H 0.420 1.806 -0.379

COC(=O)/C=C/O

Bonds of each atom but hydrogen, with their lengths:
C1: O2 1.430, H8 1.083, H9 1.088, H10 1.087
O2: C1 1.430, C3 1.347
C3: O2 1.347, O4 1.207, C5 1.467
O4: C3 1.207
C5: C3 1.467, C6 1.336, H11 1.081
C6: C5 1.336, O7 1.344, H12 1.081
O7: C6 1.344, H13 0.961

13
COC(=O)/C=C/O
C 1.740 1.743 -0.729
O 0.574 0.930 -0.887
C 0.307 0.136 0.168
O 0.989 0.109 1.164
C -0.902 -0.659 -0.073
C -1.322 -1.499 0.877
O -2.405 -2.293 0.814
H 1.823 2.315 -1.645
H 1.627 2.403 0.128
H 2.619 1.120 -0.582
H -1.418 -0.539 -1.015
H -0.787 -1.599 1.811
H -2.843 -2.168 -0.032

C#C[C@H]1CC[C@@H]([C@H]2CO2)C1

Bonds of each atom but hydrogen, with their lengths:
C1: C2 1.206, H11 1.061
C2: C1 1.206, C3 1.463
C3: C2 1.463, C4 1.536, C10 1.541, H12 1.089
C4: C3 1.536, C5 1.528, H13 1.087, H14 1.092
C5: C4 1.528, C6 1.546, H15 1.088, H16 1.092
C6: C5 1.546, C7 1.501, C10 1.549, H17 1.090
C7: C6 1.501, C8 1.460, O9 1.430, H18 1.087
C8: C7 1.460, O9 1.433, H19 1.083, H20 1.082
O9: C7 1.430, C8 1.433
C10: C3 1.541, C6 1.549, H21 1.089, H22 1.091

22
C#C[C@H]1CC[C@@H]([C@H]2CO2)C1
C -2.820 0.211 1.291
C -2.120 0.640 0.408
C -1.238 1.145 -0.645
C -0.160 2.073 -0.064
C 0.816 1.098 0.592
C 0.845 -0.134 -0.341
C 0.814 -1.421 0.430
C 1.538 -2.607 -0.019
O 2.037 -1.809 1.062
C -0.392 0.014 -1.261
H -3.447 -0.157 2.064
H -1.845 1.645 -1.399
H -0.565 2.810 0.625
H 0.323 2.600 -0.890
H 1.806 1.523 0.744
H 0.432 0.805 1.571
H 1.758 -0.132 -0.937
H -0.065 -1.566 1.052
H 2.122 -2.551 -0.929
H 1.191 -3.592 0.265
H -0.953 -0.914 -1.359
H -0.078 0.319 -2.260